Computed bond strengths (gas phase, 298.15 K, some bonds left out, ±0.02 eV)

**NNC1CCC1(N)[N+](=O)[O-]**

bond: radicals formed; bond dissociation enthalpy (eV)
- N-N: [NH2] (amino radical) + [NH]C1CCC1(N)[N+](=O)[O-]; 2.836
- C-N: [NH]N + NC1([N+](=O)[O-])[CH]CC1; 3.117
- C-N: NNC1CC[C]1[N+](=O)[O-] + [NH2] (amino radical); 3.911
- N-H: [NH]NC1CCC1(N)[N+](=O)[O-] + [H] (hydrogen atom); 3.510
- N-H: N[N]C1CCC1(N)[N+](=O)[O-] + [H] (hydrogen atom); 3.421
- C-H: NN[C]1CCC1(N)[N+](=O)[O-] + [H] (hydrogen atom); 4.016
- C-H: NNC1[CH]CC1(N)[N+](=O)[O-] + [H] (hydrogen atom); 4.413
- C-H: NNC1C[CH]C1(N)[N+](=O)[O-] + [H] (hydrogen atom); 4.457
- N-H: [NH]C1([N+](=O)[O-])CCC1NN + [H] (hydrogen atom); 4.333

**NNC1CCC1O**

- N-N: [NH2] (amino radical) + [NH]C1CCC1O; 2.777
- C-N: [NH]N + OC1[CH]CC1; 3.073
- C-O: NNC1[CH]CC1 + [OH] (hydroxyl radical); 4.290
- N-H: [NH]NC1CCC1O + [H] (hydrogen atom); 3.500
- N-H: N[N]C1CCC1O + [H] (hydrogen atom); 3.431
- C-H: NN[C]1CCC1O + [H] (hydrogen atom); 4.031
- C-H: NNC1[CH]CC1O + [H] (hydrogen atom); 4.350
- C-H: NNC1C[CH]C1O + [H] (hydrogen atom); 4.345
- C-H: NNC1CC[C]1O + [H] (hydrogen atom); 4.139